Calculated tautomers (gas phase, 298.15 K, ±3 kJ/mol):

tautomer A: tautomer B, ΔH (A to B) (kJ/mol), ΔG (A to B) (kJ/mol)
N=C(O)C=CC(=O)OCc1ccc([N+](=O)[O-])cc1: NC(=O)C=CC(=O)OCc1ccc([N+](=O)[O-])cc1, -45, -48